# Binding of pairs of molecules (calculated, isolated molecules, best geometry found, against the relaxed molecules far apart, ±0.4 kJ/mol)

| pair | binding energy (kJ/mol) | closest contact |
| --- | --- | --- |
| CC(=O)/C=N/O with Clc1ccccc1 (chlorobenzene) | 21 | H···Cl 2.40 Å |
| C=C[C@@H](C)Br with CC(C)=O (acetone) | 22 | H···O 2.44 Å |